# Enthalpies of isomers (calculated, gas phase, 298.15 K)

## C17H15N (±0.03 eV)

isomer: enthalpy above the lowest of these (eV)
c1ccc(-c2cccc3cc(C4CC4)[nH]c23)cc1: 0.795
C=C(C)Cc1cccc(-c2ccc(C#N)cc2)c1: 0.786
c1ccc(-c2cc3cccc(C4CC4)c3[nH]2)cc1: 0.779
C=Cc1cccc2cc(Cc3ccccc3)[nH]c12: 0.532
C=Cc1cc2cccc(Cc3ccccc3)c2[nH]1: 0.418
Cc1ccc(-c2ccc(-c3ccccc3)[nH]2)cc1: 0.082
NCc1ccc2cccc(-c3ccccc3)c2c1: 0.037
NCc1cccc2ccc(-c3ccccc3)cc12: 0.000

## C12H6N2 (±0.03 eV)

C#Cc1ccc2ccc(C#N)nc2c1: 1.691
C#Cc1ccc2ccc(C#N)cc2n1: 1.659
N#Cc1ccc2cccc(C#N)c2c1: 0.000

## C6H7NO (±0.016 eV)

CC#C/C=C\C=N\O: 2.781
C#C/C=C\[C@H](N)C=O: 1.880
C=CO[C@H](C#N)C=C: 1.325
C=C/C=C/OCC#N: 1.188
C=COC/C=C/C#N: 1.079
C=CCO/C=C/C#N: 1.068
C#C/C=C\CC(N)=O: 0.851
C#C/C=C\NC(C)=O: 0.791
N#CC/C=C/CC=O: 0.396
C[C@H](C=O)/C=C\C#N: 0.294
N/C=C\c1ccco1: 0.170
CC(=O)C/C=C\C#N: 0.000